(AgCl)18 clusters by shape (from a machine-learned potential, ±0.017 eV), computed:

shape                        neighbours per atom  length × width × height (Å)  energy above the lowest of the shapes tried (eV)
irregular                    3.3                  9.8 × 9.5 × 7.7              0.00
stack of 6 rings of 6 atoms  3.7                  13.6 × 5.7 × 4.9             0.43
hollow cage                  3.0                  11.2 × 10.2 × 5.9            1.02

Lowest (Å):
Cl (0.80, 5.02, -1.45); Ag (-2.11, 2.18, -3.55); Ag (-1.27, 3.75, -1.08); Cl (-3.47, 2.90, -1.68); Ag (2.03, 3.50, 0.11); Cl (-0.52, 2.50, -5.39); Ag (0.55, 3.50, -3.39); Cl (1.60, 1.29, -2.40); Cl (-0.66, 2.05, 0.91); Cl (3.60, 1.61, 0.58); Ag (0.00, 3.13, 3.48); Ag (-2.08, 0.54, -0.80); Ag (-2.68, 0.82, 2.64); Cl (-4.05, -0.08, 0.84); Ag (0.29, 0.25, -4.59); Cl (-2.01, -0.54, -3.10); Cl (1.58, -1.86, -4.42); Ag (-0.23, -2.27, -2.53); Ag (2.57, -1.18, -2.24); Cl (3.70, -2.08, -0.26); Ag (1.40, 0.46, 0.12); Cl (-0.21, -1.51, 0.15); Cl (1.93, 4.33, 2.73); Cl (-1.62, 1.79, 4.62); Ag (2.56, 1.92, 2.92); Ag (-3.21, -2.30, 1.24); Ag (-0.15, -0.39, 3.96); Cl (-2.12, -1.87, 3.91); Ag (-1.19, -4.66, -0.33); Cl (-2.76, -4.66, 1.43); Cl (0.26, -4.80, -2.20); Ag (1.82, -3.68, -0.63); Ag (2.22, -1.83, 1.88); Cl (1.49, -4.33, 1.94); Cl (2.29, -0.34, 3.90); Ag (-0.53, -3.23, 2.67)

---

(AlP)5 clusters by shape (machine-learned potential, ±1.7 kJ/mol):

| shape | neighbours per atom | length × width × height (Å) | energy above the lowest (kJ/mol) |
| --- | --- | --- | --- |
| flat ring | 2.0 | 7.0 × 6.6 × 0.1 | 266 |
| irregular | 2.8 | 4.2 × 3.7 × 2.7 | 0 |
| bent sheet | 2.6 | 8.3 × 3.2 × 1.0 | 250 |

Lowest (Å):
atom,x,y,z
P,-2.299,-0.808,-1.885
P,-2.105,-1.914,1.578
P,-2.308,1.821,1.555
Al,-2.831,-0.103,0.245
P,0.987,0.409,0.690
Al,-0.874,-0.024,2.007
Al,-0.646,1.971,-0.033
Al,-0.864,-1.870,-0.379
P,1.327,-1.129,-0.890
Al,-0.246,0.352,-1.898

---

(GaN)15 clusters by shape (from a machine-learned potential, ±0.017 eV):

| shape | neighbours per atom | length × width × height (Å) | energy above the lowest of the shapes tried (eV) |
| --- | --- | --- | --- |
| stack of 3 rings of 10 atoms | 3.3 | 6.4 × 6.1 × 4.1 | 1.50 |
| stack of 5 rings of 6 atoms | 3.6 | 7.8 × 4.2 × 3.6 | 0.00 |

Lowest (Å):
30
Ga15N15
Ga      0.125      0.490      0.122
N      -0.053      0.173      2.017
Ga      0.014      0.286      3.933
N      -0.050      0.173      5.850
Ga      0.132      0.489      7.745
N      -1.044      1.966      0.014
Ga     -0.998      1.966      2.006
N      -1.105      1.966      3.935
Ga     -0.995      1.966      5.862
N      -1.038      1.965      7.855
Ga      0.117      3.449      0.122
N      -0.063      3.764      2.017
Ga      0.004      3.652      3.934
N      -0.060      3.763      5.851
Ga      0.123      3.447      7.746
N       1.989      0.226      0.009
Ga      1.971      0.265      2.002
N       2.030      0.169      3.931
Ga      1.974      0.264      5.861
N       1.996      0.225      7.854
Ga      2.682      1.977      0.117
N       3.050      1.978      2.012
Ga      2.925      1.978      3.931
N       3.054      1.977      5.849
Ga      2.689      1.975      7.745
N       1.979      3.724      0.009
Ga      1.961      3.685      2.003
N       2.019      3.781      3.932
Ga      1.964      3.684      5.862
N       1.986      3.722      7.855

---

(NaCl)14 clusters by shape (±0.4 kcal/mol):

| shape | neighbours per atom | length × width × height (Å) | energy above the lowest of the shapes tried (kcal/mol) |
| --- | --- | --- | --- |
| irregular | 3.6 | 15.4 × 5.0 × 3.0 | 0.0 |
| hollow cage | 3.0 | 9.0 × 8.6 × 6.8 | 18.5 |

Lowest (Å):
Cl 0.534 2.875 7.276
Na 1.670 0.472 7.325
Na -1.654 1.476 7.239
Cl -0.516 -0.886 7.682
Na 1.547 2.918 4.893
Cl 2.943 0.699 5.075
Cl -2.914 0.804 5.072
Cl 0.493 2.448 2.550
Na -1.782 0.993 2.719
Na -1.538 -1.414 5.362
Na 1.820 0.005 2.816
Cl -0.457 -1.451 2.987
Na 0.468 1.935 -0.069
Cl 1.966 -0.316 0.177
Cl -1.960 0.716 0.079
Cl 0.513 1.878 -2.725
Na -1.760 0.380 -2.543
Na -0.459 -1.533 0.317
Na 1.731 -0.547 -2.452
Cl -0.536 -2.043 -2.294
Na 0.462 1.385 -5.351
Cl 1.971 -0.897 -5.058
Cl -1.996 0.159 -5.169
Cl -0.521 -2.559 -7.587
Na -1.653 -0.210 -7.744
Na -0.487 -2.133 -4.966
Na 1.631 -1.082 -7.650
Cl 0.501 1.243 -8.005

---

(TlF)10 clusters by shape (machine-learned potential, ±0.017 eV):

| shape | neighbours per atom | length × width × height (Å) | energy above the lowest of the shapes tried (eV) |
| --- | --- | --- | --- |
| hollow cage | 3.0 | 8.2 × 4.3 × 4.1 | 0.18 |
| irregular | 2.7 | 6.3 × 5.9 × 5.9 | 0.00 |
| stack of 2 rings of 10 atoms | 3.0 | 8.1 × 7.7 × 2.9 | 0.99 |

Lowest (Å):
atom,x,y,z
F,0.657,-1.202,2.895
Tl,-1.286,0.275,2.967
Tl,2.527,0.228,2.404
F,0.646,1.713,2.577
Tl,-0.408,-3.230,2.313
F,-1.778,-1.526,1.079
F,2.147,-0.012,0.023
F,0.682,-3.120,0.220
Tl,2.563,-2.189,-0.954
Tl,-0.446,3.588,1.635
Tl,2.526,1.944,-1.364
F,0.639,3.087,-0.405
Tl,-3.341,-0.023,-0.019
F,-1.815,1.688,0.758
Tl,-1.243,-2.726,-1.230
F,-1.776,-0.188,-1.864
F,0.702,-1.887,-2.442
F,0.669,1.386,-2.787
Tl,-0.375,-0.398,-3.931
Tl,-1.281,2.427,-1.755

---

(ZnS)18 clusters by shape (machine-learned potential, ±0.4 kcal/mol):

| shape | neighbours per atom | length × width × height (Å) | energy above the lowest of the shapes tried (kcal/mol) |
| --- | --- | --- | --- |
| stack of 6 rings of 6 atoms | 3.7 | 12.2 × 5.1 × 4.5 | 106.2 |
| hollow cage | 3.0 | 9.8 × 7.1 × 6.3 | 0.0 |

Lowest (Å):
S (0.27, 2.35, -4.88); Zn (-1.65, 1.16, -4.40); Zn (-0.27, 2.97, -2.73); S (-2.52, 2.56, -2.81); Zn (1.81, 0.83, -4.42); S (-2.20, -0.94, -4.86); Zn (-0.21, -2.00, -4.40); S (1.88, -1.44, -4.88); S (1.01, 3.38, -0.95); S (3.47, 0.89, -2.83); Zn (2.56, 1.74, -0.96); Zn (-2.79, 1.35, -0.94); Zn (-0.22, 3.09, 0.94); S (-2.42, 2.58, 0.94); Zn (-2.46, -1.72, -2.71); S (-3.44, -0.81, -0.93); S (-0.97, -3.46, -2.81); Zn (2.70, -1.27, -2.73); S (2.42, -2.58, -0.95); Zn (0.22, -3.09, -0.94); S (3.45, 0.81, 0.92); Zn (2.79, -1.35, 0.93); S (0.98, 3.46, 2.80); Zn (2.46, 1.72, 2.71); Zn (-2.70, 1.27, 2.72); Zn (0.21, 2.00, 4.40); S (-1.88, 1.44, 4.87); Zn (-2.56, -1.73, 0.95); S (-3.47, -0.89, 2.82); S (-1.01, -3.38, 0.95); S (2.52, -2.56, 2.81); Zn (0.27, -2.97, 2.72); S (2.21, 0.94, 4.85); Zn (1.65, -1.16, 4.40); Zn (-1.81, -0.82, 4.41); S (-0.27, -2.35, 4.87)